Computed heats of reaction (gas phase, 298.15 K, ±0.03 eV):

reaction	type	heat of reaction (eV)	Gibbs energy of reaction (eV)
O=C(O)c1cc2ccc(O)cc2o1 + CO ⇌ COC(=O)c1cc2ccc(O)cc2o1 + O	esterification with methanol	-0.220	-0.169
O=C(O)c1cc2ccc(O)cc2o1 + ClCl ⇌ O=C(O)c1cc2c(Cl)cc(O)cc2o1 + Cl	chlorination of the aromatic ring	-1.252	-1.233